# Bond strengths (calculated, isolated molecules, 298.15 K, some bonds left out, ±2 kJ/mol)

## CN(C)C(N)C(=O)OCCl

bond: radicals formed; bond dissociation enthalpy (kJ/mol)
C-N: methyl radical ([CH3]) + C[N]C(N)C(=O)OCCl; 336
C-N: C[N]C + N[CH]C(=O)OCCl; 262
C-N: CN(C)[CH]C(=O)OCCl + amino radical ([NH2]); 289
C-C: CN(C)[CH]N + O=[C]OCCl; 360
C-O: CN(C)C(N)[C]=O + [O]CCl; 403
C-Cl: [CH2]OC(=O)C(N)N(C)C + chlorine atom ([Cl]); 347
C-H: [CH2]N(C)C(N)C(=O)OCCl + hydrogen atom ([H]); 395
C-H: CN(C)[C](N)C(=O)OCCl + hydrogen atom ([H]); 327
N-H: CN(C)C([NH])C(=O)OCCl + hydrogen atom ([H]); 433
C-H: CN(C)C(N)C(=O)O[CH]Cl + hydrogen atom ([H]); 415

## CN(C)C(N)C(=O)OCO

C-N: methyl radical ([CH3]) + C[N]C(N)C(=O)OCO; 338
C-N: C[N]C + N[CH]C(=O)OCO; 254
C-N: CN(C)[CH]C(=O)OCO + amino radical ([NH2]); 289
C-C: CN(C)[CH]N + O=[C]OCO; 357
C-O: CN(C)C(N)[C]=O + [O]CO; 411
C-O: [CH2]OC(=O)C(N)N(C)C + hydroxyl radical ([OH]); 421
C-H: [CH2]N(C)C(N)C(=O)OCO + hydrogen atom ([H]); 392
C-H: CN(C)[C](N)C(=O)OCO + hydrogen atom ([H]); 326
N-H: CN(C)C([NH])C(=O)OCO + hydrogen atom ([H]); 430
C-H: CN(C)C(N)C(=O)O[CH]O + hydrogen atom ([H]); 410
O-H: CN(C)C(N)C(=O)OC[O] + hydrogen atom ([H]); 451

## CN(C)C(N)C(=O)OCS(C)(=O)=O

C-N: methyl radical ([CH3]) + C[N]C(N)C(=O)OCS(C)(=O)=O; 342
C-N: C[N]C + CS(=O)(=O)COC(=O)[CH]N; 255
C-N: CN(C)[CH]C(=O)OCS(C)(=O)=O + amino radical ([NH2]); 288
C-C: CN(C)[CH]N + CS(=O)(=O)CO[C]=O; 364
C-O: CN(C)C(N)[C]=O + CS(=O)(=O)C[O]; 417
C-S: [CH2]OC(=O)C(N)N(C)C + C[S](=O)=O; 284
C-S: CN(C)C(N)C(=O)OC[S](=O)=O + methyl radical ([CH3]); 307
C-H: [CH2]N(C)C(N)C(=O)OCS(C)(=O)=O + hydrogen atom ([H]); 388
C-H: CN(C)[C](N)C(=O)OCS(C)(=O)=O + hydrogen atom ([H]); 325
N-H: CN(C)C([NH])C(=O)OCS(C)(=O)=O + hydrogen atom ([H]); 429
C-H: CN(C)C(N)C(=O)O[CH]S(C)(=O)=O + hydrogen atom ([H]); 418
C-H: [CH2]S(=O)(=O)COC(=O)C(N)N(C)C + hydrogen atom ([H]); 440

## CN(C)C(N)C(=O)OC[N+](=O)[O-]

C-N: methyl radical ([CH3]) + C[N]C(N)C(=O)OC[N+](=O)[O-]; 335
C-N: C[N]C + N[CH]C(=O)OC[N+](=O)[O-]; 248
C-N: CN(C)[CH]C(=O)OC[N+](=O)[O-] + amino radical ([NH2]); 280
C-C: CN(C)[CH]N + O=[C]OC[N+](=O)[O-]; 365
C-O: CN(C)C(N)[C]=O + [O]C[N+](=O)[O-]; 407
C-H: [CH2]N(C)C(N)C(=O)OC[N+](=O)[O-] + hydrogen atom ([H]); 388
C-H: CN(C)[C](N)C(=O)OC[N+](=O)[O-] + hydrogen atom ([H]); 317
N-H: CN(C)C([NH])C(=O)OC[N+](=O)[O-] + hydrogen atom ([H]); 431
C-H: CN(C)C(N)C(=O)O[CH][N+](=O)[O-] + hydrogen atom ([H]); 416
C-N: [CH2]OC(=O)C(N)N(C)C + O=[N+][O-]; 242

## CN(C)C(N)C(=O)OCc1ccccc1

C-N: methyl radical ([CH3]) + C[N]C(N)C(=O)OCc1ccccc1; 340
C-N: C[N]C + N[CH]C(=O)OCc1ccccc1; 263
C-N: CN(C)[CH]C(=O)OCc1ccccc1 + amino radical ([NH2]); 299
C-C: CN(C)[CH]N + O=[C]OCc1ccccc1; 358
C-O: CN(C)C(N)[C]=O + [O]Cc1ccccc1; 420
C-C: [CH2]OC(=O)C(N)N(C)C + phenyl radical ([c]1ccccc1); 431
C-H: [CH2]N(C)C(N)C(=O)OCc1ccccc1 + hydrogen atom ([H]); 387
C-H: CN(C)[C](N)C(=O)OCc1ccccc1 + hydrogen atom ([H]); 338
N-H: CN(C)C([NH])C(=O)OCc1ccccc1 + hydrogen atom ([H]); 434
C-H: CN(C)C(N)C(=O)O[CH]c1ccccc1 + hydrogen atom ([H]); 365
C-H: CN(C)C(N)C(=O)OCc1[c]cccc1 + hydrogen atom ([H]); 476
C-H: CN(C)C(N)C(=O)OCc1c[c]ccc1 + hydrogen atom ([H]); 472
C-H: CN(C)C(N)C(=O)OCc1cc[c]cc1 + hydrogen atom ([H]); 472

## CN(C)COC(=O)C(N)C#N

C-N: methyl radical ([CH3]) + C[N]COC(=O)C(N)C#N; 351
C-N: C[N]C + [CH2]OC(=O)C(N)C#N; 360
C-O: CN(C)C[O] + N#CC(N)[C]=O; 428
C-C: CN(C)CO[C]=O + N#C[CH]N; 303
C-N: CN(C)COC(=O)[CH]C#N + amino radical ([NH2]); 317
C-C: CN(C)COC(=O)[CH]N + [C]#N; 407
C-H: [CH2]N(C)COC(=O)C(N)C#N + hydrogen atom ([H]); 397
C-H: CN(C)[CH]OC(=O)C(N)C#N + hydrogen atom ([H]); 407
C-H: CN(C)COC(=O)[C](N)C#N + hydrogen atom ([H]); 311
N-H: CN(C)COC(=O)C([NH])C#N + hydrogen atom ([H]); 433